Enthalpies of homolysis (calculated, isolated molecules, 298.15 K, machine-learned potential, ±0.03 eV)

FC(F)(F)Oc1cccc(C#Cc2cn[nH]c2)c1:

bond	radicals formed	enthalpy of homolysis (eV)
C-O	F[C](F)F + [O]c1cccc(C#Cc2cn[nH]c2)c1	3.545
N-H	FC(F)(F)Oc1cccc(C#CC2=C[N]N=C2)c1 + hydrogen atom, [H]	4.415
C-O	[O]C(F)(F)F + C(#Cc1cn[nH]c1)c1c[c]ccc1	4.762
C-H	FC(F)(F)Oc1c[c]cc(C#Cc2cn[nH]c2)c1 + hydrogen atom, [H]	4.908
C-H	FC(F)(F)Oc1[c]ccc(C#Cc2cn[nH]c2)c1 + hydrogen atom, [H]	4.955
C-H	FC(F)(F)Oc1cc[c]c(C#Cc2cn[nH]c2)c1 + hydrogen atom, [H]	4.980
C-H	FC(F)(F)Oc1[c]c(C#Cc2cn[nH]c2)ccc1 + hydrogen atom, [H]	4.993
C-H	FC(F)(F)Oc1cccc(C#Cc2[c]n[nH]c2)c1 + hydrogen atom, [H]	5.138
C-H	FC(F)(F)Oc1cccc(C#Cc2[c][nH]nc2)c1 + hydrogen atom, [H]	5.228
C-F	fluorine atom, [F] + F[C](F)Oc1cccc(C#Cc2cn[nH]c2)c1	5.498
C-C	FC(F)(F)Oc1c[c]ccc1 + [C]#Cc1cn[nH]c1	5.894
C-C	[C]#Cc1cccc(OC(F)(F)F)c1 + [c]1cn[nH]c1	6.362

FC(F)(F)Oc1cccc(COc2ncc(OC(F)(F)F)nn2)c1:

bond	radicals formed	enthalpy of homolysis (eV)
C-O	[CH2]c1cccc(OC(F)(F)F)c1 + [O]c1ncc(OC(F)(F)F)nn1	2.969
C-O	F[C](F)F + [O]c1cccc(COc2ncc(OC(F)(F)F)nn2)c1	3.567
C-O	[O]c1cnc(OCc2cccc(OC(F)(F)F)c2)nn1 + F[C](F)F	3.619
C-H	FC(F)(F)Oc1cccc([CH]Oc2ncc(OC(F)(F)F)nn2)c1 + hydrogen atom, [H]	3.789
C-C	FC(F)(F)Oc1c[c]ccc1 + [CH2]Oc1ncc(OC(F)(F)F)nn1	4.463
C-H	FC(F)(F)Oc1cccc(COc2n[c]c(OC(F)(F)F)nn2)c1 + hydrogen atom, [H]	4.610
C-O	FC(F)(F)Oc1cccc(COc2nc[c]nn2)c1 + [O]C(F)(F)F	4.681
C-O	[O]Cc1cccc(OC(F)(F)F)c1 + FC(F)(F)Oc1cn[c]nn1	4.742
C-O	[O]C(F)(F)F + FC(F)(F)Oc1cnc(OCc2c[c]ccc2)nn1	4.794
C-H	FC(F)(F)Oc1c[c]cc(COc2ncc(OC(F)(F)F)nn2)c1 + hydrogen atom, [H]	4.918
C-H	FC(F)(F)Oc1cc[c]c(COc2ncc(OC(F)(F)F)nn2)c1 + hydrogen atom, [H]	4.938
C-H	FC(F)(F)Oc1[c]ccc(COc2ncc(OC(F)(F)F)nn2)c1 + hydrogen atom, [H]	5.004
C-H	FC(F)(F)Oc1[c]c(COc2ncc(OC(F)(F)F)nn2)ccc1 + hydrogen atom, [H]	5.017
C-F	F[C](F)Oc1cnc(OCc2cccc(OC(F)(F)F)c2)nn1 + fluorine atom, [F]	5.487
C-F	fluorine atom, [F] + F[C](F)Oc1cccc(COc2ncc(OC(F)(F)F)nn2)c1	5.520

FC(F)(F)Oc1cccnn1:

bond	radicals formed	enthalpy of homolysis (eV)
C-O	F[C](F)F + [O]c1cccnn1	3.832
C-O	[O]C(F)(F)F + [c]1cccnn1	4.717
C-H	FC(F)(F)Oc1cc[c]nn1 + hydrogen atom, [H]	4.776
C-H	FC(F)(F)Oc1c[c]cnn1 + hydrogen atom, [H]	4.872
C-H	FC(F)(F)Oc1[c]ccnn1 + hydrogen atom, [H]	4.918
C-F	fluorine atom, [F] + F[C](F)Oc1cccnn1	5.478